Calculated enthalpies of homolysis (gas phase, 298.15 K, ±0.5 kcal/mol):

**C=C(C1CO1)S(C)=O**

{"bond": "C-H", "radicals_formed": "[CH]=C(C1CO1)S(C)=O + [H]", "enthalpy_of_homolysis_kcal_per_mol": 112.0}
{"bond": "C-C", "radicals_formed": "C=[C]S(C)=O + [CH]1CO1", "enthalpy_of_homolysis_kcal_per_mol": 106.3}
{"bond": "C-H", "radicals_formed": "C=C(C1[CH]O1)S(C)=O + [H]", "enthalpy_of_homolysis_kcal_per_mol": 104.1}
{"bond": "C-H", "radicals_formed": "[CH2]S(=O)C(=C)C1CO1 + [H]", "enthalpy_of_homolysis_kcal_per_mol": 102.1}
{"bond": "C-H", "radicals_formed": "C=C([C]1CO1)S(C)=O + [H]", "enthalpy_of_homolysis_kcal_per_mol": 95.8}
{"bond": "C-S", "radicals_formed": "C=[C]C1CO1 + C[S]=O", "enthalpy_of_homolysis_kcal_per_mol": 63.6}
{"bond": "C-S", "radicals_formed": "C=C([S]=O)C1CO1 + [CH3]", "enthalpy_of_homolysis_kcal_per_mol": 53.1}

**COC1CCC(SC)C1**

{"bond": "C-H", "radicals_formed": "COC1[CH]C(SC)CC1 + [H]", "enthalpy_of_homolysis_kcal_per_mol": 97.7}
{"bond": "C-H", "radicals_formed": "COC1[CH]CC(SC)C1 + [H]", "enthalpy_of_homolysis_kcal_per_mol": 97.6}
{"bond": "C-H", "radicals_formed": "COC1C[CH]C(SC)C1 + [H]", "enthalpy_of_homolysis_kcal_per_mol": 97.1}
{"bond": "C-H", "radicals_formed": "[CH2]OC1CCC(SC)C1 + [H]", "enthalpy_of_homolysis_kcal_per_mol": 95.8}
{"bond": "C-H", "radicals_formed": "CO[C]1CCC(SC)C1 + [H]", "enthalpy_of_homolysis_kcal_per_mol": 94.6}
{"bond": "C-H", "radicals_formed": "[CH2]SC1CCC(OC)C1 + [H]", "enthalpy_of_homolysis_kcal_per_mol": 93.8}
{"bond": "C-H", "radicals_formed": "COC1CC[C](SC)C1 + [H]", "enthalpy_of_homolysis_kcal_per_mol": 91.2}
{"bond": "C-O", "radicals_formed": "C[O] + CSC1C[CH]CC1", "enthalpy_of_homolysis_kcal_per_mol": 84.6}
{"bond": "C-O", "radicals_formed": "[CH3] + CSC1CCC([O])C1", "enthalpy_of_homolysis_kcal_per_mol": 83.2}
{"bond": "C-S", "radicals_formed": "COC1CCC([S])C1 + [CH3]", "enthalpy_of_homolysis_kcal_per_mol": 74.1}
{"bond": "C-S", "radicals_formed": "COC1C[CH]CC1 + C[S]", "enthalpy_of_homolysis_kcal_per_mol": 70.8}

**CC(C)(F)CC=O**

{"bond": "C-F", "radicals_formed": "C[C](C)CC=O + [F]", "enthalpy_of_homolysis_kcal_per_mol": 115.3}
{"bond": "C-H", "radicals_formed": "[CH2]C(C)(F)CC=O + [H]", "enthalpy_of_homolysis_kcal_per_mol": 103.5}
{"bond": "C-H", "radicals_formed": "CC(C)(F)[CH]C=O + [H]", "enthalpy_of_homolysis_kcal_per_mol": 92.4}
{"bond": "C-C", "radicals_formed": "[CH3] + C[C](F)CC=O", "enthalpy_of_homolysis_kcal_per_mol": 91.4}
{"bond": "C-H", "radicals_formed": "CC(C)(F)C[C]=O + [H]", "enthalpy_of_homolysis_kcal_per_mol": 89.4}
{"bond": "C-C", "radicals_formed": "[CH2]C(C)(C)F + [CH]=O", "enthalpy_of_homolysis_kcal_per_mol": 84.3}
{"bond": "C-C", "radicals_formed": "C[C](C)F + [CH2]C=O", "enthalpy_of_homolysis_kcal_per_mol": 82.6}

**CCC(C)[Si](C)(C)C**

{"bond": "C-H", "radicals_formed": "[CH2][Si](C)(C)C(C)CC + [H]", "enthalpy_of_homolysis_kcal_per_mol": 101.1}
{"bond": "C-H", "radicals_formed": "[CH2]CC(C)[Si](C)(C)C + [H]", "enthalpy_of_homolysis_kcal_per_mol": 100.9}
{"bond": "C-H", "radicals_formed": "[CH2]C(CC)[Si](C)(C)C + [H]", "enthalpy_of_homolysis_kcal_per_mol": 97.8}
{"bond": "C-H", "radicals_formed": "C[CH]C(C)[Si](C)(C)C + [H]", "enthalpy_of_homolysis_kcal_per_mol": 95.9}
{"bond": "C-H", "radicals_formed": "CC[C](C)[Si](C)(C)C + [H]", "enthalpy_of_homolysis_kcal_per_mol": 93.6}
{"bond": "C-Si", "radicals_formed": "CCC(C)[Si](C)C + [CH3]", "enthalpy_of_homolysis_kcal_per_mol": 92.3}
{"bond": "C-C", "radicals_formed": "[CH3] + [CH2]C(C)[Si](C)(C)C", "enthalpy_of_homolysis_kcal_per_mol": 85.8}
{"bond": "C-Si", "radicals_formed": "C[CH]CC + C[Si](C)C", "enthalpy_of_homolysis_kcal_per_mol": 85.4}
{"bond": "C-C", "radicals_formed": "CC[CH][Si](C)(C)C + [CH3]", "enthalpy_of_homolysis_kcal_per_mol": 84.4}
{"bond": "C-C", "radicals_formed": "[CH2]C + C[CH][Si](C)(C)C", "enthalpy_of_homolysis_kcal_per_mol": 82.9}

**CC(C)(C)c1cnsn1**

{"bond": "C-H", "radicals_formed": "CC(C)(C)c1[c]nsn1 + [H]", "enthalpy_of_homolysis_kcal_per_mol": 111.9}
{"bond": "C-H", "radicals_formed": "[CH2]C(C)(C)c1cnsn1 + [H]", "enthalpy_of_homolysis_kcal_per_mol": 103.0}
{"bond": "C-C", "radicals_formed": "C[C](C)C + [c]1cnsn1", "enthalpy_of_homolysis_kcal_per_mol": 102.4}
{"bond": "C-C", "radicals_formed": "[CH3] + C[C](C)c1cnsn1", "enthalpy_of_homolysis_kcal_per_mol": 76.1}

**N#Cc1nccc(S)n1**

{"bond": "C-C", "radicals_formed": "[C]#N + Sc1ccn[c]n1", "enthalpy_of_homolysis_kcal_per_mol": 124.7}
{"bond": "C-H", "radicals_formed": "N#Cc1nc[c]c(S)n1 + [H]", "enthalpy_of_homolysis_kcal_per_mol": 115.4}
{"bond": "C-H", "radicals_formed": "N#Cc1n[c]cc(S)n1 + [H]", "enthalpy_of_homolysis_kcal_per_mol": 108.6}
{"bond": "S-H", "radicals_formed": "N#Cc1nccc([S])n1 + [H]", "enthalpy_of_homolysis_kcal_per_mol": 90.4}
{"bond": "C-S", "radicals_formed": "N#Cc1n[c]ccn1 + [SH]", "enthalpy_of_homolysis_kcal_per_mol": 86.3}